## Vibrations (computed, gas phase, harmonic)

### CC(=O)[C@]1(O)CC[C@H](C)CCC[C@@H]1B(O)O, C11H21BO4

Frequencies (harmonic, cm-1): 45, 61, 79, 93, 105, 142, 198, 202, 209, 232, 244, 263, 284, 309, 310, 336, 343, 349, 375, 404, 429, 443, 460, 503, 525, 552, 585, 612, 630, 637, 712, 720, 738, 784, 827, 854, 884, 904, 950, 967, 973, 1006, 1021, 1030, 1035, 1045, 1062, 1076, 1100, 1109, 1120, 1137, 1161, 1181, 1197, 1218, 1227, 1255, 1257, 1282, 1324, 1329, 1340, 1361, 1380, 1381, 1393, 1398, 1399, 1406, 1407, 1414, 1421, 1431, 1476, 1482, 1489, 1490, 1496, 1501, 1507, 1512, 1533, 1763, 2990, 2999, 3022, 3028, 3030, 3034, 3048, 3050, 3055, 3062, 3074, 3079, 3096, 3102, 3107, 3111, 3123, 3162, 3755, 3816, 3850
Zero-point energy: 203.0 kcal/mol
Entropy at 298.15 K (vibrations below 60 cm^-1 counted as 60): 535.5 J/(mol K)
Rotational constants (GHz): 0.738, 0.424, 0.338

### CC(=O)[C@]1(O)CC[C@@H](C)CCC[C@H]1B(O)O, C11H21BO4

Frequencies (harmonic, cm-1): 45, 48, 78, 92, 102, 127, 155, 162, 179, 205, 220, 232, 272, 274, 292, 315, 336, 352, 370, 402, 430, 469, 490, 521, 537, 558, 586, 623, 629, 682, 709, 767, 797, 836, 838, 861, 892, 920, 955, 968, 982, 987, 1002, 1028, 1040, 1054, 1079, 1098, 1106, 1115, 1120, 1127, 1142, 1177, 1194, 1226, 1238, 1259, 1275, 1294, 1309, 1331, 1352, 1358, 1368, 1378, 1384, 1394, 1400, 1406, 1411, 1417, 1432, 1448, 1475, 1486, 1486, 1488, 1493, 1504, 1505, 1508, 1517, 1755, 2994, 3007, 3022, 3026, 3027, 3032, 3046, 3048, 3051, 3056, 3070, 3080, 3080, 3095, 3100, 3110, 3123, 3165, 3640, 3716, 3842
Zero-point energy: 202.7 kcal/mol
Entropy at 298.15 K (vibrations below 60 cm^-1 counted as 60): 545.5 J/(mol K)
Rotational constants (GHz): 0.769, 0.374, 0.309

### CC(=O)[C@]1(O)CC[C@@H](C)CCC[C@@H]1B(O)O, C11H21BO4

Frequencies (harmonic, cm-1): 53, 61, 74, 82, 108, 124, 157, 174, 186, 224, 239, 244, 269, 301, 340, 349, 360, 380, 402, 413, 459, 483, 489, 503, 538, 557, 581, 612, 634, 650, 734, 741, 788, 793, 828, 874, 897, 921, 937, 961, 976, 987, 1016, 1028, 1039, 1065, 1078, 1093, 1098, 1109, 1132, 1148, 1169, 1172, 1184, 1206, 1237, 1255, 1275, 1288, 1315, 1324, 1337, 1350, 1373, 1383, 1391, 1395, 1404, 1406, 1408, 1418, 1430, 1438, 1468, 1483, 1486, 1488, 1493, 1506, 1508, 1511, 1519, 1753, 2999, 3016, 3021, 3024, 3026, 3030, 3035, 3050, 3054, 3062, 3070, 3073, 3078, 3099, 3105, 3111, 3124, 3165, 3677, 3717, 3845
Zero-point energy: 203.1 kcal/mol
Entropy at 298.15 K (vibrations below 60 cm^-1 counted as 60): 539.3 J/(mol K)
Rotational constants (GHz): 0.735, 0.407, 0.331

### O=C1N[C@H](O)[C@H]1F, C3H4FNO2

Frequencies (harmonic, cm-1): 94, 220, 290, 318, 370, 467, 539, 576, 721, 749, 912, 968, 1018, 1132, 1158, 1185, 1204, 1288, 1308, 1366, 1409, 1451, 1880, 3102, 3125, 3622, 3814
Zero-point energy: 49.0 kcal/mol
Entropy at 298.15 K (vibrations below 60 cm^-1 counted as 60): 333.2 J/(mol K)
Rotational constants (GHz): 3.973, 2.495, 1.677

### O=C1N[C@H](O)[C@@H]1F, C3H4FNO2

Frequencies (harmonic, cm-1): 87, 216, 246, 352, 398, 514, 528, 605, 714, 812, 849, 961, 979, 1128, 1170, 1198, 1210, 1298, 1319, 1364, 1402, 1461, 1875, 3123, 3135, 3619, 3800
Zero-point energy: 49.1 kcal/mol
Entropy at 298.15 K (vibrations below 60 cm^-1 counted as 60): 332.6 J/(mol K)
Rotational constants (GHz): 4.372, 2.557, 1.812

### C=Cc1cccc(C(=O)CN)c1, C10H11NO

Frequencies (harmonic, cm-1): 22, 41, 79, 127, 136, 197, 212, 234, 300, 320, 415, 434, 449, 504, 568, 573, 669, 679, 721, 763, 809, 842, 908, 928, 937, 944, 956, 998, 1014, 1019, 1037, 1045, 1122, 1154, 1173, 1194, 1198, 1276, 1314, 1339, 1348, 1380, 1400, 1442, 1470, 1479, 1525, 1631, 1645, 1680, 1684, 1748, 3039, 3082, 3155, 3162, 3187, 3191, 3200, 3211, 3247, 3506, 3580
Zero-point energy: 118.1 kcal/mol
Entropy at 298.15 K (vibrations below 60 cm^-1 counted as 60): 447.0 J/(mol K)
Rotational constants (GHz): 2.398, 0.475, 0.398